## Computed torsional energies of NC(=O)[C@@H]1C=CCC1 (isolated molecules, the rest relaxed at each angle, atoms numbered as in the SMILES, hydrogens last, from a machine-learned potential, ±0.1 kcal/mol)

N1-C2-C4-C5 angle (degrees): relative energy (kcal/mol)
- 0: 0.3
- 15: 0.1
- 30: 0.0
- 45: 0.2
- 60: 0.7
- 75: 1.2
- 90: 1.5
- 105: 1.8
- 120: 2.3
- 135: 2.7
- 150: 2.6
- 165: 2.4
- 180: 2.1
- 195: 1.9
- 210: 1.6
- 225: 1.4
- 240: 1.1
- 255: 0.8
- 270: 0.5
- 285: 0.6
- 300: 0.8
- 315: 1.0
- 330: 0.9
- 345: 0.6